Tautomeric equilibria (calculated, isolated molecules, 298.15 K, machine-learned potential, ±1.9 kJ/mol):

| tautomer A | tautomer B | ΔH (A to B) (kJ/mol) | ΔG (A to B) (kJ/mol) | B at equilibrium (%) |
| --- | --- | --- | --- | --- |
| CN(C)c1c(OCC=NO)oc(C(F)(F)F)c1C(F)(F)F | CN(C)c1c(OCCN=O)oc(C(F)(F)F)c1C(F)(F)F | 67 | 63 | <1 |
| CC(=O)CCC(C)c1ccccc1 | CC(O)=CCC(C)c1ccccc1 | 43 | 46 | <1 |
| CC(=O)CCC(C)c1ccccc1 | C=C(O)CCC(C)c1ccccc1 | 50 | 52 | <1 |
| CCc1ccc(C(=O)O)[nH]1 | CCC1=NC(C(=O)O)C=C1 | 79 | 79 | <1 |
| CCc1ccc(C(=O)O)[nH]1 | CC=c1ccc(=C(O)O)[nH]1 | 186 | 183 | <1 |
| CCc1ccc(C(=O)O)[nH]1 | CCC1=NC(=C(O)O)C=C1 | 105 | 106 | <1 |
| CCc1ccc(C(=O)O)[nH]1 | CC=C1C=CC(C(=O)O)N1 | 103 | 103 | <1 |